## Conformers (computed, isolated molecules, atoms numbered as in the SMILES, hydrogens last, ±0.004 eV)

### COC/C(C)=C/c1ccc(C#N)cc1

| conformer | shape | energy above the lowest (eV) |
| --- | --- | --- |
| 1 | C1-O2-C3-C4 68°; O2-C3-C4-C5 54°; C4-C6-C7-C8 141° | 0.000 |
| 2 | C1-O2-C3-C4 -177°; O2-C3-C4-C5 54°; C4-C6-C7-C8 141° | 0.011 |
| 3 | C1-O2-C3-C4 -82°; O2-C3-C4-C5 172°; C4-C6-C7-C8 143° | 0.017 |
| 4 | C1-O2-C3-C4 -83°; O2-C3-C4-C5 170°; C4-C6-C7-C8 42° | 0.036 |

### COC/C(C)=C/c1ccc(OC)cc1

| conformer | shape | energy above the lowest (eV) |
| --- | --- | --- |
| 1 | C1-O2-C3-C4 -65°; O2-C3-C4-C5 -55°; C4-C6-C7-C8 147°; C9-C10-O11-C12 179° | 0.000 |
| 2 | C1-O2-C3-C4 68°; O2-C3-C4-C5 56°; C4-C6-C7-C8 144°; C9-C10-O11-C12 179° | 0.007 |
| 3 | C1-O2-C3-C4 -67°; O2-C3-C4-C5 -55°; C4-C6-C7-C8 -141°; C9-C10-O11-C12 1° | 0.009 |
| 4 | C1-O2-C3-C4 -177°; O2-C3-C4-C5 57°; C4-C6-C7-C8 -40°; C9-C10-O11-C12 1° | 0.028 |
| 5 | C1-O2-C3-C4 -176°; O2-C3-C4-C5 56°; C4-C6-C7-C8 143°; C9-C10-O11-C12 0° | 0.031 |